**Calculated conformers of CC(CC1CC1)CC1CC1 (gas phase, atoms numbered as in the SMILES, hydrogens last, from a machine-learned potential, ±0.4 kJ/mol)**

conformer: shape, energy above the lowest (kJ/mol)
1: C1-C2-C3-C4 171°; C2-C3-C4-C5 -79°; C1-C2-C7-C8 -64°; C2-C7-C8-C9 -151°, 0.0
2: C1-C2-C3-C4 -65°; C2-C3-C4-C5 -151°; C1-C2-C7-C8 61°; C2-C7-C8-C9 148°, 0.1
3: C1-C2-C3-C4 -62°; C2-C3-C4-C5 163°; C1-C2-C7-C8 63°; C2-C7-C8-C9 149°, 0.5
4: C1-C2-C3-C4 -63°; C2-C3-C4-C5 92°; C1-C2-C7-C8 173°; C2-C7-C8-C9 166°, 1.5
5: C1-C2-C3-C4 179°; C2-C3-C4-C5 -79°; C1-C2-C7-C8 66°; C2-C7-C8-C9 -159°, 1.9